Electron affinities of radicals, computed (gas phase, 298.15 K, machine-learned potential, ±2 kJ/mol)

radical: anion | electron affinity (kJ/mol)
[O]Cc1ccsn1: [O-]Cc1ccsn1 | 218.3
[CH2]S(=O)(=O)c1csc(C)n1: [CH2-]S(=O)(=O)c1csc(C)n1 | 232.0
C=CC1=CC=C(OC(C)=O)[N]1: C=Cc1ccc(OC(C)=O)[n-]1 | 232.8
[CH2]C(=O)Oc1ccc(C=C)[nH]1: C=Cc1ccc(OC([CH2-])=O)[nH]1 | 239.3